## Conformers, computed (isolated molecules, atoms numbered as in the SMILES, hydrogens last, ±0.1 kcal/mol)

### O=C[C@@H]1C[C@H](O)C(=O)O1

{"conformer": "1", "shape": "O1-C2-C3-C4 -93°; C4-C5-O6-H15 -147°", "relative_energy_kcal_per_mol": 0.00}
{"conformer": "2", "shape": "O1-C2-C3-C4 -66°; C4-C5-O6-H15 -171°", "relative_energy_kcal_per_mol": 0.86}
{"conformer": "3", "shape": "O1-C2-C3-C4 110°; C4-C5-O6-H15 -144°", "relative_energy_kcal_per_mol": 2.28}
{"conformer": "4", "shape": "O1-C2-C3-C4 117°; C4-C5-O6-H15 -163°", "relative_energy_kcal_per_mol": 2.98}

15
O=C[C@@H]1C[C@H](O)C(=O)O1 conformer 1, 0.00 kcal/mol
O 0.74 -0.28 3.21
C 1.07 -0.10 2.07
C 0.13 0.44 1.02
C -0.58 -0.68 0.26
C -0.78 -0.03 -1.09
O -0.86 -0.94 -2.15
C 0.44 0.86 -1.20
O 0.95 1.24 -2.21
O 0.91 1.14 0.03
H 2.08 -0.37 1.70
H -0.57 1.14 1.48
H 0.09 -1.54 0.13
H -1.49 -1.00 0.75
H -1.66 0.63 -1.07
H -0.47 -0.51 -2.92

15
O=C[C@@H]1C[C@H](O)C(=O)O1 conformer 2, 0.86 kcal/mol
O -1.59 -1.87 -1.44
C -1.27 -0.72 -1.30
C 0.19 -0.32 -1.13
C 0.79 -0.83 0.18
C 0.46 0.29 1.13
O -0.88 0.11 1.58
C 0.47 1.52 0.22
O 0.55 2.66 0.54
O 0.29 1.11 -1.06
H -1.99 0.11 -1.31
H 0.74 -0.65 -2.01
H 0.35 -1.78 0.48
H 1.87 -0.94 0.08
H 1.15 0.41 1.96
H -1.14 0.89 2.07

15
O=C[C@@H]1C[C@H](O)C(=O)O1 conformer 3, 2.28 kcal/mol
O 0.84 -1.14 2.71
C 0.95 -0.09 2.14
C 0.89 0.09 0.64
C -0.38 0.82 0.20
C -0.54 0.27 -1.20
O -1.86 0.27 -1.67
C 0.01 -1.14 -1.05
O -0.28 -2.08 -1.73
O 0.87 -1.18 -0.01
H 1.08 0.86 2.69
H 1.79 0.63 0.33
H -0.29 1.90 0.25
H -1.23 0.50 0.80
H 0.12 0.81 -1.89
H -1.96 -0.52 -2.20

15
O=C[C@@H]1C[C@H](O)C(=O)O1 conformer 4, 2.98 kcal/mol
O 2.13 1.29 -0.66
C 1.64 0.26 -1.04
C 0.93 -0.73 -0.14
C -0.55 -0.89 -0.50
C -1.19 0.17 0.38
O -1.21 1.39 -0.34
C -0.21 0.29 1.55
O -0.41 0.83 2.59
O 0.96 -0.30 1.22
H 1.66 -0.04 -2.10
H 1.47 -1.68 -0.20
H -0.76 -0.72 -1.55
H -0.90 -1.88 -0.21
H -2.18 -0.10 0.74
H -1.37 2.11 0.28

### OCc1ccc(-c2ccncc2)cc1

{"conformer": "1", "shape": "H15-O1-C2-C3 56°; O1-C2-C3-C4 -127°; C5-C6-C7-C8 144°", "relative_energy_kcal_per_mol": 0.00}
{"conformer": "2", "shape": "H15-O1-C2-C3 -174°; O1-C2-C3-C4 18°; C5-C6-C7-C8 -36°", "relative_energy_kcal_per_mol": 0.73}

### CC(=O)c1c(O)ccnc1S(C)(=O)=O

{"conformer": "1", "shape": "C1-C2-C4-C5 -154°; C4-C5-O6-H18 -6°; N9-C10-S11-C12 -18°; hydrogen bond O6-H···O3 1.63 Å", "relative_energy_kcal_per_mol": 0.00}
{"conformer": "2", "shape": "C1-C2-C4-C5 -76°; C4-C5-O6-H18 -178°; N9-C10-S11-C12 -95°", "relative_energy_kcal_per_mol": 7.28}

### O=C(S)[C@@H]1CCCN1

{"conformer": "1", "shape": "O1-C2-S3-H9 -1°; O1-C2-C4-C5 111°", "relative_energy_kcal_per_mol": 0.00}
{"conformer": "2", "shape": "O1-C2-S3-H9 179°; O1-C2-C4-C5 113°", "relative_energy_kcal_per_mol": 0.40}
{"conformer": "3", "shape": "O1-C2-S3-H9 0°; O1-C2-C4-C5 -69°", "relative_energy_kcal_per_mol": 0.64}
{"conformer": "4", "shape": "O1-C2-S3-H9 178°; O1-C2-C4-C5 -19°", "relative_energy_kcal_per_mol": 1.80}
{"conformer": "5", "shape": "O1-C2-S3-H9 4°; O1-C2-C4-C5 142°", "relative_energy_kcal_per_mol": 2.45}

17
O=C(S)[C@@H]1CCCN1 conformer 1, 0.00 kcal/mol
O 0.65 -0.71 2.25
C 1.19 -0.61 1.18
S 2.95 -0.34 1.00
C 0.47 -0.71 -0.16
C 0.44 0.67 -0.87
C -1.04 0.91 -1.15
C -1.72 0.13 -0.04
N -0.92 -1.10 -0.02
H 3.16 -0.31 2.32
H 1.02 -1.45 -0.76
H 1.05 0.67 -1.78
H 0.84 1.44 -0.21
H -1.33 0.49 -2.11
H -1.30 1.97 -1.14
H -2.76 -0.10 -0.25
H -1.66 0.68 0.91
H -1.06 -1.62 0.84

17
O=C(S)[C@@H]1CCCN1 conformer 2, 0.40 kcal/mol
O 1.30 1.39 1.74
C 0.83 1.56 0.64
S 0.35 3.21 0.14
C 0.64 0.44 -0.38
C -0.87 0.18 -0.63
C -1.05 -1.31 -0.33
C 0.06 -1.57 0.68
N 1.17 -0.83 0.09
H -0.05 2.87 -1.09
H 1.15 0.76 -1.29
H -1.16 0.44 -1.64
H -1.47 0.78 0.05
H -0.87 -1.90 -1.22
H -2.04 -1.54 0.06
H -0.22 -1.19 1.67
H 0.32 -2.62 0.77
H 1.91 -0.67 0.76

17
O=C(S)[C@@H]1CCCN1 conformer 3, 0.64 kcal/mol
O -0.86 2.60 0.39
C -0.96 1.47 -0.01
S -1.54 1.06 -1.66
C -0.61 0.25 0.84
C 0.91 0.20 1.05
C 1.39 -0.51 -0.21
C 0.28 -1.52 -0.52
N -0.88 -1.04 0.26
H -1.71 2.35 -1.98
H -1.14 0.38 1.78
H 1.11 -0.40 1.94
H 1.34 1.19 1.19
H 1.48 0.20 -1.03
H 2.36 -0.99 -0.08
H 0.55 -2.53 -0.18
H 0.07 -1.57 -1.59
H -1.77 -1.12 -0.21

17
O=C(S)[C@@H]1CCCN1 conformer 4, 1.80 kcal/mol
O 0.39 -2.74 -0.87
C 0.35 -1.62 -1.30
S 0.12 -1.33 -3.04
C 0.53 -0.39 -0.42
C 0.30 -0.65 1.08
C -0.40 0.62 1.58
C -0.34 1.58 0.39
N -0.34 0.73 -0.81
H 0.11 0.00 -2.94
H 1.56 -0.06 -0.58
H 1.25 -0.83 1.59
H -0.31 -1.54 1.22
H -1.44 0.40 1.83
H 0.06 1.04 2.47
H 0.59 2.14 0.40
H -1.16 2.29 0.34
H -1.28 0.37 -0.94

### Nc1nc(C(=O)O)c[nH]1

{"conformer": "1", "shape": "H10-N1-C2-N3 -7°; N3-C4-C5-O6 179°; C4-C5-O7-H12 0°; hydrogen bond O7-H···N3 2.09 Å", "relative_energy_kcal_per_mol": 0.00}
{"conformer": "2", "shape": "H10-N1-C2-N3 128°; N3-C4-C5-O6 -178°; C4-C5-O7-H12 180°", "relative_energy_kcal_per_mol": 1.91}
{"conformer": "3", "shape": "H10-N1-C2-N3 -5°; N3-C4-C5-O6 -2°; C4-C5-O7-H12 179°", "relative_energy_kcal_per_mol": 2.39}

14
Nc1nc(C(=O)O)c[nH]1 conformer 1, 0.00 kcal/mol
N -1.26 -1.35 1.78
C -0.45 -0.73 0.85
N -0.74 0.34 0.16
C 0.34 0.52 -0.70
C 0.37 1.65 -1.64
O 1.28 1.87 -2.39
O -0.73 2.42 -1.60
C 1.28 -0.44 -0.50
N 0.76 -1.24 0.50
H -2.09 -0.80 1.94
H -0.80 -1.55 2.65
H -1.32 2.04 -0.92
H 2.23 -0.62 -0.96
H 1.15 -2.10 0.83

14
Nc1nc(C(=O)O)c[nH]1 conformer 2, 1.91 kcal/mol
N 1.79 -2.05 -0.15
C 0.80 -1.09 0.03
N 0.79 0.11 -0.46
C -0.44 0.64 -0.08
C -0.91 1.98 -0.41
O -1.97 2.43 -0.05
O -0.04 2.68 -1.16
C -1.16 -0.27 0.64
N -0.35 -1.39 0.71
H 2.13 -2.44 0.71
H 2.56 -1.64 -0.67
H -0.46 3.54 -1.31
H -2.13 -0.21 1.10
H -0.60 -2.28 1.09

14
Nc1nc(C(=O)O)c[nH]1 conformer 3, 2.39 kcal/mol
N -2.51 -1.04 -0.70
C -1.29 -0.45 -0.39
N -0.20 -1.07 -0.06
C 0.70 -0.06 0.26
C 2.07 -0.34 0.69
O 2.56 -1.43 0.85
O 2.76 0.81 0.90
C 0.12 1.17 0.10
N -1.16 0.91 -0.32
H -2.40 -2.04 -0.71
H -2.89 -0.72 -1.58
H 3.64 0.53 1.19
H 0.51 2.16 0.23
H -1.90 1.58 -0.44